# Bonds broken and formed, computed (gas phase, 298.15 K, bond dissociation enthalpies in kJ/mol, ±2 kJ/mol)

vinyl chloride, C=CCl + methane, C → C=C(C)Cl + hydrogen, [H][H]: ΔH 32.7 kJ/mol
  broken: C-H in vinyl chloride, C=CCl 454.4, C-H in methane, C 438.0
  formed: C-C in C=C(C)Cl 424.3, H-H in hydrogen, [H][H] 435.4

COC(=O)c1cc(C(C)(C)C)on1 + chlorine, ClCl → COC(=O)Cl + CC(C)(C)c1cc(Cl)no1: ΔH -75.8 kJ/mol
  broken: C-C in COC(=O)c1cc(C(C)(C)C)on1 452.0, Cl-Cl in chlorine, ClCl 242.0
  formed: C-Cl in COC(=O)Cl 359.7, C-Cl in CC(C)(C)c1cc(Cl)no1 410.1